# Calculated deprotonation enthalpies (gas phase, 298.15 K, ±1.9 kJ/mol)

## NNc1nnc(O)o1

| ion formed | atom | deprotonation enthalpy (kJ/mol) |
| --- | --- | --- |
| NNc1nnc([O-])o1 | O | 1360.6 |
| N[N-]c1nnc(O)o1 | N | 1463.9 |
| [NH-]Nc1nnc(O)o1 | N | 1573.2 |

## NNc1nnc[nH]1

| ion formed | atom | deprotonation enthalpy (kJ/mol) |
| --- | --- | --- |
| NNc1nnc[n-]1 | N | 1404.7 |
| N[N-]c1nnc[nH]1 | N | 1492.2 |
| [NH-]Nc1nnc[nH]1 | N | 1542.0 |

## NNc1nnccc1S

| ion formed | atom | deprotonation enthalpy (kJ/mol) |
| --- | --- | --- |
| NNc1nnccc1[S-] | S | 1345.9 |
| N[N-]c1nnccc1S | N | 1437.0 |